## Conformers (calculated, isolated molecules, atoms numbered as in the SMILES, hydrogens last, ±0.004 eV)

### O=C(/C=C(\O)c1ccccc1)CF

conformer,shape,ΔE (eV)
1,O1-C2-C3-C4 0°; C3-C4-O5-H15 0°; C3-C4-C6-C7 165°; O1-C2-C12-F13 179°; hydrogen bond O5-H···O1 1.62 Å,0.000
2,O1-C2-C3-C4 1°; C3-C4-O5-H15 0°; C3-C4-C6-C7 -18°; O1-C2-C12-F13 -2°; hydrogen bond O5-H···O1 1.65 Å,0.113

### COCOCc1ccc(Cl)cc1

conformer,shape,ΔE (eV)
1,C1-O2-C3-O4 66°; O2-C3-O4-C5 65°; C3-O4-C5-C6 68°; O4-C5-C6-C7 -125°,0.000
2,C1-O2-C3-O4 66°; O2-C3-O4-C5 64°; C3-O4-C5-C6 -94°; O4-C5-C6-C7 106°,0.024
3,C1-O2-C3-O4 -65°; O2-C3-O4-C5 -64°; C3-O4-C5-C6 -176°; O4-C5-C6-C7 47°,0.024
4,C1-O2-C3-O4 -65°; O2-C3-O4-C5 -67°; C3-O4-C5-C6 177°; O4-C5-C6-C7 142°,0.033
5,C1-O2-C3-O4 -174°; O2-C3-O4-C5 65°; C3-O4-C5-C6 64°; O4-C5-C6-C7 52°,0.110

### COC(=O)CNC(=O)CCC(=O)O

conformer,shape,ΔE (eV)
1,C1-O2-C3-O4 -1°; O2-C3-C5-N6 -172°; C3-C5-N6-C7 67°; C5-N6-C7-O8 18°; N6-C7-C9-C10 88°; hydrogen bond N6-H···O12 2.07 Å,0.000
2,C1-O2-C3-O4 0°; O2-C3-C5-N6 178°; C3-C5-N6-C7 171°; C5-N6-C7-O8 5°; N6-C7-C9-C10 149°,0.046
3,C1-O2-C3-O4 0°; O2-C3-C5-N6 179°; C3-C5-N6-C7 -170°; C5-N6-C7-O8 -4°; N6-C7-C9-C10 157°; hydrogen bond O13-H···O8 1.72 Å,0.067
4,C1-O2-C3-O4 0°; O2-C3-C5-N6 180°; C3-C5-N6-C7 180°; C5-N6-C7-O8 0°; N6-C7-C9-C10 180°,0.098
5,C1-O2-C3-O4 0°; O2-C3-C5-N6 -178°; C3-C5-N6-C7 178°; C5-N6-C7-O8 1°; N6-C7-C9-C10 -172°,0.130

### N#C[C@@H]1C(=O)NC(=O)[C@H]1OC(F)(F)F

conformer,shape,ΔE (eV)
1,C7-C9-O10-C11 -154°; C9-O10-C11-F12 -180°,0.000
2,C7-C9-O10-C11 -132°; C9-O10-C11-F12 61°,0.006
3,C7-C9-O10-C11 44°; C9-O10-C11-F12 22°,0.117